# Conformers of O/N=C/CCF, calculated (gas phase, atoms numbered as in the SMILES, hydrogens last, ±0.1 kcal/mol)

{"conformer": "1", "shape": "H7-O1-N2-C3 -180°; N2-C3-C4-C5 0°; C3-C4-C5-F6 -179°", "delta_e_kcal_per_mol": 0.00}
{"conformer": "2", "shape": "H7-O1-N2-C3 180°; N2-C3-C4-C5 116°; C3-C4-C5-F6 63°", "delta_e_kcal_per_mol": 0.01}
{"conformer": "3", "shape": "H7-O1-N2-C3 179°; N2-C3-C4-C5 126°; C3-C4-C5-F6 -63°", "delta_e_kcal_per_mol": 0.67}